Enthalpies of homolysis (calculated, gas phase, 298.15 K, ±2 kJ/mol):

**CC(=O)N=[N+]=[N-]**

bond: radicals formed; enthalpy of homolysis (kJ/mol)
- C-N: acetyl radical, C[C]=O + [N]=[N+]=[N-]; 327.2
- C-C: methyl radical, [CH3] + [N-]=[N+]=N[C]=O; 380.0
- C-H: [CH2]C(=O)N=[N+]=[N-] + hydrogen atom, [H]; 408.3

**CCCC(=O)N=[N+]=[N-]**

- C-N: CCC[C]=O + [N]=[N+]=[N-]; 328.2
- C-C: ethyl radical, [CH2]C + [CH2]C(=O)N=[N+]=[N-]; 354.8
- C-C: methyl radical, [CH3] + [CH2]CC(=O)N=[N+]=[N-]; 375.6
- C-C: [CH2]CC + [N-]=[N+]=N[C]=O; 378.3
- C-H: CC[CH]C(=O)N=[N+]=[N-] + hydrogen atom, [H]; 388.5
- C-H: C[CH]CC(=O)N=[N+]=[N-] + hydrogen atom, [H]; 415.5
- C-H: [CH2]CCC(=O)N=[N+]=[N-] + hydrogen atom, [H]; 426.1

**CN(C)CC(=O)N=[N+]=[N-]**

- C-N: C[N]C + [CH2]C(=O)N=[N+]=[N-]; 307.4
- C-N: CN(C)C[C]=O + [N]=[N+]=[N-]; 319.1
- C-H: CN(C)[CH]C(=O)N=[N+]=[N-] + hydrogen atom, [H]; 324.1
- C-C: [CH2]N(C)C + [N-]=[N+]=N[C]=O; 336.1
- C-N: methyl radical, [CH3] + C[N]CC(=O)N=[N+]=[N-]; 336.4
- C-H: [CH2]N(C)CC(=O)N=[N+]=[N-] + hydrogen atom, [H]; 388.2

**CSCC(=O)N=[N+]=[N-]**

- C-S: C[S] + [CH2]C(=O)N=[N+]=[N-]; 282.5
- C-S: methyl radical, [CH3] + [N-]=[N+]=NC(=O)C[S]; 315.8
- C-N: CSC[C]=O + [N]=[N+]=[N-]; 326.0
- C-C: [CH2]SC + [N-]=[N+]=N[C]=O; 341.0
- C-H: CS[CH]C(=O)N=[N+]=[N-] + hydrogen atom, [H]; 351.9
- C-H: [CH2]SCC(=O)N=[N+]=[N-] + hydrogen atom, [H]; 396.6

**C[Si](C)(C)CC(=O)N=[N+]=[N-]**

- C-N: C[Si](C)(C)C[C]=O + [N]=[N+]=[N-]; 327.6
- C-Si: C[Si](C)C + [CH2]C(=O)N=[N+]=[N-]; 375.9
- C-C: [CH2][Si](C)(C)C + [N-]=[N+]=N[C]=O; 382.7
- C-Si: methyl radical, [CH3] + C[Si](C)CC(=O)N=[N+]=[N-]; 388.9
- C-H: C[Si](C)(C)[CH]C(=O)N=[N+]=[N-] + hydrogen atom, [H]; 401.2
- C-H: [CH2][Si](C)(C)CC(=O)N=[N+]=[N-] + hydrogen atom, [H]; 424.3

**Cc1ccc(CC(=O)N=[N+]=[N-])cc1**

- C-C: [CH2]c1ccc(C)cc1 + [N-]=[N+]=N[C]=O; 322.8
- C-N: Cc1ccc(C[C]=O)cc1 + [N]=[N+]=[N-]; 327.8
- C-H: Cc1ccc([CH]C(=O)N=[N+]=[N-])cc1 + hydrogen atom, [H]; 344.8
- C-H: [CH2]c1ccc(CC(=O)N=[N+]=[N-])cc1 + hydrogen atom, [H]; 374.6
- C-C: Cc1cc[c]cc1 + [CH2]C(=O)N=[N+]=[N-]; 409.5
- C-C: methyl radical, [CH3] + [N-]=[N+]=NC(=O)Cc1cc[c]cc1; 433.5
- C-H: Cc1[c]cc(CC(=O)N=[N+]=[N-])cc1 + hydrogen atom, [H]; 471.5
- C-H: Cc1c[c]c(CC(=O)N=[N+]=[N-])cc1 + hydrogen atom, [H]; 472.7

**N#CCC(=O)N=[N+]=[N-]**

- C-N: N#CC[C]=O + [N]=[N+]=[N-]; 326.7
- C-C: [CH2]C#N + [N-]=[N+]=N[C]=O; 326.9
- C-H: N#C[CH]C(=O)N=[N+]=[N-] + hydrogen atom, [H]; 376.2
- C-C: [C]#N + [CH2]C(=O)N=[N+]=[N-]; 463.7

**N#CCCC(=O)N=[N+]=[N-]**

- C-C: [CH2]C#N + [CH2]C(=O)N=[N+]=[N-]; 325.9
- C-N: N#CCC[C]=O + [N]=[N+]=[N-]; 329.9
- C-C: [CH2]CC#N + [N-]=[N+]=N[C]=O; 377.9
- C-H: N#C[CH]CC(=O)N=[N+]=[N-] + hydrogen atom, [H]; 391.3
- C-H: N#CC[CH]C(=O)N=[N+]=[N-] + hydrogen atom, [H]; 397.3
- C-C: [C]#N + [CH2]CC(=O)N=[N+]=[N-]; 501.6